**Enthalpies of isomers, computed (isolated molecules, 298.15 K)**

**C8H10O5 (±0.01 eV)**

{"isomer": "CC(=O)O[C@@H]1CC[C@@H](C(=O)O)C1=O", "enthalpy_above_the_lowest_of_these_ev": 0.000}
{"isomer": "CC(=O)O[C@@H]1CC[C@H](C(=O)O)C1=O", "enthalpy_above_the_lowest_of_these_ev": 0.047}

**C8H14N2O2 (±0.02 eV)**

{"isomer": "CC(=O)N1CC[C@@H](CN)CC1=O", "enthalpy_above_the_lowest_of_these_ev": 0.000}
{"isomer": "C[C@@H](CCC#N)OC(=O)CCN", "enthalpy_above_the_lowest_of_these_ev": 0.456}
{"isomer": "CN(C)[C@@H]1CC[C@H](C(N)=O)C1=O", "enthalpy_above_the_lowest_of_these_ev": 0.548}
{"isomer": "COC(=O)[C@@H]1C[C@H]2CCN[C@H]2N1", "enthalpy_above_the_lowest_of_these_ev": 0.751}
{"isomer": "C=CN1CCN(C(=O)OC)CC1", "enthalpy_above_the_lowest_of_these_ev": 1.183}
{"isomer": "CN(C)C/C=C/C(=O)CC(N)=O", "enthalpy_above_the_lowest_of_these_ev": 1.188}
{"isomer": "C=C[C@@H](O/C=C\\C(N)=O)N(C)C", "enthalpy_above_the_lowest_of_these_ev": 1.945}
{"isomer": "O=[N+]([O-])[C@@H]1C[C@H]2CCCC[C@H]2N1", "enthalpy_above_the_lowest_of_these_ev": 2.945}

**C6H11FO (±0.016 eV)**

{"isomer": "CC(=O)CCCCF", "enthalpy_above_the_lowest_of_these_ev": 0.000}
{"isomer": "CC[C@@H](CF)CC=O", "enthalpy_above_the_lowest_of_these_ev": 0.279}
{"isomer": "CC(C)[C@@H](C=O)CF", "enthalpy_above_the_lowest_of_these_ev": 0.334}
{"isomer": "C=CC[C@@H](CO)CF", "enthalpy_above_the_lowest_of_these_ev": 0.859}

**C14H21BrClFN2O2 (±0.013 eV)**

{"isomer": "CNC(=O)[C@@H]1C[C@]2(F)C[C@@H](CN)C[C@]2(Cl)[C@](Br)(C(C)=O)C1", "enthalpy_above_the_lowest_of_these_ev": 0.000}
{"isomer": "CNC(=O)[C@@H]1C[C@@]2(F)C[C@H](CN)C[C@@]2(Cl)[C@](Br)(C(C)=O)C1", "enthalpy_above_the_lowest_of_these_ev": 0.030}
{"isomer": "CNC(=O)[C@@H]1C[C@@]2(F)C[C@@H](CN)C[C@]2(Cl)[C@@](Br)(C(C)=O)C1", "enthalpy_above_the_lowest_of_these_ev": 0.079}
{"isomer": "CNC(=O)[C@@H]1C[C@@]2(F)C[C@H](CN)C[C@]2(Cl)[C@](Br)(C(C)=O)C1", "enthalpy_above_the_lowest_of_these_ev": 0.284}